# Bond dissociation enthalpies, calculated (gas phase, 298.15 K, from a machine-learned potential, ±0.02 eV)

## O=P(O)(O)Cc1ccncc1

| bond | radicals formed | bond dissociation enthalpy (eV) |
| --- | --- | --- |
| O-P | O=[P](O)Cc1ccncc1 + [OH] | 5.275 |
| C-P | O=[P](O)O + [CH2]c1ccncc1 | 3.522 |
| C-C | [CH2]P(=O)(O)O + [c]1ccncc1 | 4.478 |
| O-H | [O]P(=O)(O)Cc1ccncc1 + [H] | 5.009 |
| C-H | O=P(O)(O)[CH]c1ccncc1 + [H] | 3.964 |
| C-H | O=P(O)(O)Cc1[c]cncc1 + [H] | 4.920 |
| C-H | O=P(O)(O)Cc1c[c]ncc1 + [H] | 4.654 |

## O=[N+]([O-])CP(=O)(O)O

| bond | radicals formed | bond dissociation enthalpy (eV) |
| --- | --- | --- |
| C-P | [CH2][N+](=O)[O-] + O=[P](O)O | 3.799 |
| O-P | O=[N+]([O-])C[P](=O)O + [OH] | 5.354 |
| C-H | O=[N+]([O-])[CH]P(=O)(O)O + [H] | 4.336 |
| O-H | [O]P(=O)(O)C[N+](=O)[O-] + [H] | 5.095 |
| C-N | O=[N+][O-] + [CH2]P(=O)(O)O | 2.454 |